Tautomeric equilibria (calculated, isolated molecules, 298.15 K, ±3 kJ/mol)

tautomer A	tautomer B	ΔH (A to B) (kJ/mol)	ΔG (A to B) (kJ/mol)
C=CC(=CO)c1ccc(C)cc1	C=CC(C=O)c1ccc(C)cc1	2	-1
CC(C1CSCO1)C1Cc2c(ccc3[nH]ncc23)CO1	CC(C1CSCO1)C1Cc2c(ccc3n[nH]cc23)CO1	15	16